Computed acidities (isolated molecules, 298.15 K, machine-learned potential, ±2 kJ/mol)

O=C(O)CC(CB(O)O)C(=O)O:

| ion formed | atom | deprotonation enthalpy (kJ/mol) |
| --- | --- | --- |
| O=C(O)CC(CB(O)O)C(=O)[O-] | O | 1310 |
| O=C([O-])CC(CB(O)O)C(=O)O | O | 1366 |
| O=C(O)C[C-](CB(O)O)C(=O)O | C | 1435 |
| O=C(O)[CH-]C(CB(O)O)C(=O)O | C | 1451 |
| O=C(O)CC(CB([O-])O)C(=O)O | O | 1455 |

O=C(O)CC(CC(=O)O)C(=O)O:

| ion formed | atom | deprotonation enthalpy (kJ/mol) |
| --- | --- | --- |
| O=C(O)CC(CC(=O)O)C(=O)[O-] | O | 1338 |
| O=C(O)C[C-](CC(=O)O)C(=O)O | C | 1418 |
| O=C(O)[CH-]C(CC(=O)O)C(=O)O | C | 1446 |

O=C(O)CCC(F)(F)F:

| ion formed | atom | deprotonation enthalpy (kJ/mol) |
| --- | --- | --- |
| O=C([O-])CCC(F)(F)F | O | 1412 |
| O=C(O)[CH-]CC(F)(F)F | C | 1499 |